**Vibrations, calculated (isolated molecules, harmonic)**

Nc1ccc(/C=N\OC(=O)C[SiH3])cc1, C9H12N2O2Si

Harmonic vibrations (cm^-1): 20, 34, 58, 78, 91, 111, 148, 159, 229, 265, 284, 334, 395, 416, 450, 487, 500, 521, 543, 556, 582, 606, 628, 650, 714, 738, 792, 815, 827, 846, 857, 878, 924, 934, 944, 963, 968, 972, 984, 992, 1032, 1090, 1121, 1155, 1188, 1205, 1228, 1268, 1324, 1339, 1365, 1383, 1441, 1472, 1555, 1620, 1653, 1670, 1679, 1814, 2259, 2268, 2278, 3087, 3152, 3159, 3172, 3178, 3188, 3259, 3582, 3689
Zero-point energy: 515.4 kJ/mol
Entropy at 298.15 K (vibrations below 60 cm^-1 counted as 60): 505.2 J/(mol K)
Rotational constants (GHz): 1.595, 0.244, 0.224

Nc1ccc(CC(=O)O/N=C/[C@H]2CO2)cc1, C11H12N2O3

Harmonic vibrations (cm^-1): 10, 16, 34, 54, 83, 98, 124, 155, 247, 254, 264, 274, 310, 363, 400, 415, 459, 476, 491, 506, 519, 625, 643, 654, 715, 748, 820, 830, 842, 844, 861, 872, 920, 935, 952, 967, 974, 977, 985, 1035, 1091, 1098, 1126, 1145, 1160, 1168, 1200, 1211, 1228, 1263, 1268, 1306, 1311, 1319, 1349, 1361, 1436, 1474, 1481, 1529, 1559, 1635, 1658, 1676, 1692, 1842, 3077, 3114, 3133, 3137, 3169, 3172, 3178, 3185, 3189, 3213, 3567, 3670
Zero-point energy: 575.0 kJ/mol
Entropy at 298.15 K (vibrations below 60 cm^-1 counted as 60): 523.2 J/(mol K)
Rotational constants (GHz): 0.944, 0.210, 0.187

Nc1ccc(CC(=O)O/N=C\[C@H]2CO2)cc1, C11H12N2O3

Harmonic vibrations (cm^-1): 13, 28, 47, 57, 82, 120, 125, 147, 232, 276, 284, 298, 345, 355, 399, 416, 450, 490, 515, 558, 583, 632, 651, 660, 698, 727, 815, 826, 832, 851, 862, 870, 896, 908, 944, 958, 966, 975, 987, 1035, 1093, 1094, 1142, 1146, 1163, 1169, 1196, 1201, 1226, 1268, 1274, 1305, 1315, 1317, 1350, 1363, 1412, 1472, 1475, 1528, 1559, 1635, 1658, 1675, 1704, 1826, 3083, 3115, 3148, 3168, 3170, 3181, 3183, 3189, 3201, 3216, 3566, 3668
Zero-point energy: 576.4 kJ/mol
Entropy at 298.15 K (vibrations below 60 cm^-1 counted as 60): 517.6 J/(mol K)
Rotational constants (GHz): 0.718, 0.306, 0.246

Nc1ccc(CC(=O)O/N=C/F)cc1, C9H9FN2O2

Harmonic vibrations (cm^-1): 15, 16, 43, 60, 105, 141, 166, 263, 280, 324, 370, 382, 386, 404, 416, 467, 518, 574, 620, 650, 661, 715, 756, 809, 829, 851, 868, 910, 930, 952, 965, 973, 1002, 1035, 1090, 1124, 1146, 1200, 1228, 1232, 1261, 1308, 1321, 1343, 1348, 1361, 1474, 1481, 1559, 1635, 1657, 1676, 1704, 1853, 3079, 3139, 3169, 3172, 3185, 3189, 3203, 3569, 3672
Zero-point energy: 453.6 kJ/mol
Entropy at 298.15 K (vibrations below 60 cm^-1 counted as 60): 483.4 J/(mol K)
Rotational constants (GHz): 1.278, 0.304, 0.276

O=C(CB(O)O)O/N=C\CCl, C4H7BClNO4

Harmonic vibrations (cm^-1): 14, 30, 53, 67, 93, 146, 174, 252, 288, 336, 382, 417, 470, 500, 584, 601, 623, 761, 766, 797, 824, 833, 884, 922, 967, 986, 1035, 1078, 1111, 1127, 1175, 1193, 1272, 1306, 1339, 1395, 1440, 1466, 1467, 1692, 1811, 3038, 3094, 3126, 3149, 3196, 3714, 3854
Zero-point energy: 334.0 kJ/mol
Entropy at 298.15 K (vibrations below 60 cm^-1 counted as 60): 462.9 J/(mol K)
Rotational constants (GHz): 2.680, 0.299, 0.273

O=C(CB(O)O)O/N=C/Oc1ccccc1, C9H10BNO5

Harmonic vibrations (cm^-1): 20, 30, 44, 56, 78, 98, 129, 167, 227, 253, 284, 335, 396, 417, 438, 457, 462, 497, 526, 531, 584, 623, 633, 654, 703, 740, 762, 786, 822, 838, 842, 873, 906, 933, 979, 984, 1007, 1021, 1033, 1039, 1043, 1092, 1096, 1111, 1169, 1174, 1194, 1226, 1257, 1297, 1321, 1346, 1357, 1378, 1457, 1464, 1491, 1528, 1641, 1648, 1684, 1834, 3070, 3150, 3192, 3199, 3203, 3207, 3213, 3219, 3699, 3853
Zero-point energy: 508.5 kJ/mol
Entropy at 298.15 K (vibrations below 60 cm^-1 counted as 60): 513.4 J/(mol K)
Rotational constants (GHz): 0.785, 0.381, 0.292